Molecules relaxed and distorted: calculated positions (Å); atoms in the order of the SMILES, hydrogens last

## C=C(C)/C=C(\CC#N)C1CC1

540.1 kJ/mol higher:
atom,x (Å),y (Å),z (Å)
C1,-1.469,1.363,-1.726
C2,-0.204,1.255,-1.671
C3,0.432,2.149,-2.383
C4,0.384,0.453,-0.638
C5,0.189,0.060,0.566
C6,-1.094,0.566,1.308
C7,-2.110,-0.249,1.207
N8,-3.061,-0.946,1.388
C9,0.930,-0.909,1.449
C10,1.761,-2.008,0.908
C11,0.464,-2.340,1.688
H12,-2.146,0.289,-1.243
H13,-2.171,1.633,-2.474
H14,0.035,2.493,-3.192
H15,1.145,2.777,-1.679
H16,1.511,1.630,-2.878
H17,1.402,-0.041,-0.865
H18,-1.344,1.628,0.830
H19,-0.874,0.926,2.321
H20,1.244,-0.637,2.442
H21,1.824,-2.087,-0.193
H22,2.810,-2.238,1.462
H23,-0.300,-2.664,1.088
H24,0.562,-2.779,2.686

Relaxed:
atom,x (Å),y (Å),z (Å)
C1,-1.539,1.074,-1.806
C2,-0.220,1.167,-1.601
C3,0.639,2.123,-2.378
C4,0.497,0.308,-0.644
C5,0.147,0.025,0.620
C6,-1.059,0.639,1.294
C7,-2.183,-0.297,1.362
N8,-3.065,-1.045,1.389
C9,0.922,-0.901,1.482
C10,1.771,-1.998,0.916
C11,0.478,-2.342,1.600
H12,-2.147,0.345,-1.288
H13,-2.033,1.711,-2.528
H14,0.052,2.679,-3.104
H15,1.133,2.831,-1.711
H16,1.425,1.584,-2.909
H17,1.433,-0.108,-1.000
H18,-1.393,1.529,0.762
H19,-0.800,0.924,2.315
H20,1.273,-0.458,2.407
H21,1.806,-2.110,-0.156
H22,2.694,-2.226,1.426
H23,-0.347,-2.648,0.976
H24,0.516,-2.804,2.575

## C#CC/C=C/[C@@H]1C[C@@H]1CN

Relaxed:
atom,x (Å),y (Å),z (Å)
C1,1.355,3.308,-0.707
C2,0.190,3.001,-0.728
C3,-1.220,2.619,-0.756
C4,-1.505,1.249,-0.198
C5,-0.596,0.429,0.332
C6,-0.912,-0.904,0.871
C7,-0.094,-1.465,2.013
C8,0.029,-2.072,0.651
C9,1.284,-1.891,-0.153
N10,0.962,-1.914,-1.578
H11,2.378,3.591,-0.692
H12,-1.577,2.671,-1.787
H13,-1.797,3.363,-0.203
H14,-2.543,0.941,-0.244
H15,0.437,0.758,0.376
H16,-1.965,-1.154,0.874
H17,0.730,-0.856,2.359
H18,-0.612,-2.014,2.784
H19,-0.462,-3.023,0.494
H20,1.794,-0.975,0.167
H21,1.965,-2.719,0.055
H22,1.799,-1.809,-2.133
H23,0.362,-1.128,-1.798

14.7 kJ/mol higher:
atom,x (Å),y (Å),z (Å)
C1,1.355,3.308,-0.707
C2,0.190,3.001,-0.728
C3,-1.220,2.619,-0.756
C4,-1.505,1.249,-0.198
C5,-0.596,0.429,0.332
C6,-0.912,-0.904,0.871
C7,-0.094,-1.465,2.013
C8,0.029,-2.072,0.651
C9,1.284,-1.891,-0.153
N10,0.962,-1.914,-1.578
H11,2.378,3.591,-0.692
H12,-1.577,2.671,-1.787
H13,-1.797,3.363,-0.203
H14,-2.543,0.941,-0.244
H15,0.437,0.758,0.376
H16,-1.965,-1.154,0.874
H17,0.730,-0.856,2.359
H18,-0.612,-2.014,2.784
H19,-0.423,-2.947,0.506
H20,1.794,-0.975,0.167
H21,1.965,-2.719,0.055
H22,1.799,-1.809,-2.133
H23,0.362,-1.128,-1.798

## C=CCc1ccnc(C(=O)O)n1

Relaxed:
atom,x (Å),y (Å),z (Å)
C1,2.036,1.236,2.735
C2,1.163,0.351,2.256
C3,1.425,-0.518,1.059
C4,0.445,-0.221,-0.041
C5,0.550,0.939,-0.812
C6,-0.399,1.141,-1.795
N7,-1.391,0.268,-2.002
C8,-1.409,-0.798,-1.204
C9,-2.547,-1.772,-1.451
O10,-2.709,-2.774,-0.821
O11,-3.352,-1.393,-2.450
N12,-0.546,-1.092,-0.238
H13,1.806,1.842,3.599
H14,3.010,1.365,2.281
H15,0.195,0.234,2.729
H16,2.441,-0.346,0.701
H17,1.316,-1.570,1.319
H18,1.344,1.650,-0.643
H19,-0.377,2.011,-2.436
H20,-3.001,-0.552,-2.787

526.3 kJ/mol higher:
atom,x (Å),y (Å),z (Å)
C1,2.087,1.273,2.666
C2,1.161,0.237,2.305
C3,1.368,-0.503,1.113
C4,0.425,-0.243,-0.100
C5,0.499,0.979,-0.878
C6,-0.302,1.223,-1.764
N7,-1.400,0.330,-1.935
C8,-1.492,-0.890,-1.195
C9,-2.527,-1.694,-1.584
O10,-2.799,-2.824,-0.758
O11,-3.453,-1.542,-2.502
N12,-0.607,-1.101,-0.323
H13,1.858,1.834,3.687
H14,3.025,1.467,2.286
H15,0.283,0.244,2.810
H16,2.443,-0.525,0.676
H17,1.404,-1.525,1.358
H18,1.380,1.609,-0.716
H19,-0.335,2.028,-2.400
H20,-2.981,-0.523,-2.873

## [SiH3]CSSCCl

68.4 kJ/mol higher:
atom,x (Å),y (Å),z (Å)
Si1,-1.664,1.127,1.647
C2,-0.092,0.751,0.683
S3,-0.733,0.317,-1.041
S4,1.105,0.120,-2.093
C5,1.400,-1.650,-1.940
Cl6,2.106,-2.071,-0.294
H7,-1.144,1.417,3.152
H8,-2.309,2.284,1.235
H9,-2.513,-0.010,1.661
H10,0.439,-0.035,1.115
H11,0.449,1.624,0.655
H12,2.190,-1.894,-2.631
H13,0.528,-2.142,-2.078

Relaxed:
atom,x (Å),y (Å),z (Å)
Si1,-1.606,1.116,1.727
C2,-0.105,0.759,0.650
S3,-0.655,0.361,-1.026
S4,1.068,0.168,-2.087
C5,1.441,-1.577,-1.916
Cl6,2.081,-2.046,-0.315
H7,-1.137,1.403,3.095
H8,-2.335,2.283,1.195
H9,-2.504,-0.053,1.744
H10,0.459,-0.077,1.059
H11,0.537,1.639,0.616
H12,2.207,-1.807,-2.653
H13,0.549,-2.168,-2.089

## N#C/C=C\[C@@H]1C[C@H]1Br

16.3 kJ/mol higher:
atom,x (Å),y (Å),z (Å)
N1,-0.213,0.341,-2.856
C2,0.497,0.598,-1.976
C3,1.387,0.931,-0.909
C4,1.202,0.587,0.375
C5,0.101,-0.177,0.985
C6,-0.619,-1.317,0.276
C7,-1.325,-0.035,0.519
Br8,-2.700,0.052,1.835
H9,2.344,1.562,-1.221
H10,1.967,0.918,1.065
H11,0.203,-0.317,2.051
H12,-0.883,-2.163,0.890
H13,-0.342,-1.535,-0.743
H14,-1.531,0.612,-0.318

Relaxed:
atom,x (Å),y (Å),z (Å)
N1,-0.213,0.341,-2.856
C2,0.497,0.598,-1.976
C3,1.387,0.931,-0.909
C4,1.202,0.587,0.375
C5,0.101,-0.177,0.985
C6,-0.619,-1.317,0.276
C7,-1.325,-0.035,0.519
Br8,-2.700,0.052,1.835
H9,2.257,1.505,-1.192
H10,1.967,0.918,1.065
H11,0.203,-0.317,2.051
H12,-0.883,-2.163,0.890
H13,-0.342,-1.535,-0.743
H14,-1.531,0.612,-0.318

## Cc1ccc(C[C@@H](C#N)CC(=O)O)cc1

Relaxed:
atom,x (Å),y (Å),z (Å)
C1,3.883,-0.596,1.324
C2,2.396,-0.502,1.136
C3,1.645,0.448,1.828
C4,0.267,0.526,1.677
C5,-0.406,-0.347,0.821
C6,-1.889,-0.243,0.602
C7,-2.295,0.912,-0.344
C8,-2.142,2.206,0.331
N9,-2.011,3.220,0.872
C10,-1.505,0.945,-1.652
C11,-1.780,-0.255,-2.514
O12,-2.630,-1.083,-2.319
O13,-0.954,-0.292,-3.575
C14,0.342,-1.300,0.131
C15,1.722,-1.376,0.286
H16,4.129,-1.251,2.160
H17,4.366,-0.999,0.435
H18,4.313,0.383,1.533
H19,2.148,1.138,2.494
H20,-0.289,1.277,2.224
H21,-2.406,-0.098,1.550
H22,-2.262,-1.164,0.159
H23,-3.354,0.795,-0.578
H24,-0.434,1.002,-1.461
H25,-1.766,1.829,-2.235
H26,-1.205,-1.067,-4.093
H27,-0.163,-1.991,-0.533
H28,2.282,-2.124,-0.262

61.1 kJ/mol higher:
atom,x (Å),y (Å),z (Å)
C1,3.897,-0.601,1.305
C2,2.441,-0.493,1.095
C3,1.638,0.450,1.828
C4,0.283,0.535,1.636
C5,-0.349,-0.312,0.734
C6,-1.876,-0.245,0.559
C7,-2.315,0.934,-0.354
C8,-2.119,2.247,0.322
N9,-2.041,3.227,0.845
C10,-1.493,0.897,-1.657
C11,-1.773,-0.228,-2.504
O12,-2.623,-1.092,-2.305
O13,-0.930,-0.320,-3.569
C14,0.345,-1.324,0.105
C15,1.753,-1.369,0.300
H16,4.152,-1.275,2.156
H17,4.395,-0.984,0.421
H18,4.310,0.392,1.510
H19,2.145,1.122,2.483
H20,-0.297,1.257,2.212
H21,-2.408,-0.082,1.574
H22,-2.266,-1.183,0.156
H23,-3.367,0.813,-0.573
H24,-0.423,1.020,-1.485
H25,-1.792,1.795,-2.260
H26,-1.197,-1.040,-4.077
H27,-0.179,-2.006,-0.546
H28,2.252,-2.142,-0.260

## C#CC[C@@H]1CC[C@H](c2ccc(C)cc2)C1

Relaxed:
atom,x (Å),y (Å),z (Å)
C1,1.443,2.160,3.137
C2,2.045,2.363,2.111
C3,2.747,2.600,0.850
C4,1.908,2.224,-0.377
C5,0.543,2.955,-0.430
C6,-0.514,1.859,-0.285
C7,0.135,0.644,-0.955
C8,-0.555,-0.669,-0.708
C9,-1.027,-1.440,-1.766
C10,-1.663,-2.659,-1.544
C11,-1.848,-3.145,-0.253
C12,-2.551,-4.449,-0.002
C13,-1.373,-2.373,0.809
C14,-0.739,-1.159,0.588
C15,1.571,0.722,-0.424
H16,0.926,1.988,4.047
H17,3.676,2.028,0.850
H18,3.024,3.656,0.796
H19,2.499,2.492,-1.254
H20,0.459,3.716,0.346
H21,0.429,3.455,-1.394
H22,-1.474,2.120,-0.728
H23,-0.680,1.638,0.770
H24,0.153,0.820,-2.036
H25,-0.893,-1.085,-2.781
H26,-2.016,-3.239,-2.387
H27,-2.651,-5.024,-0.921
H28,-3.552,-4.281,0.398
H29,-2.007,-5.055,0.722
H30,-1.501,-2.731,1.823
H31,-0.381,-0.587,1.435
H32,2.275,0.149,-1.028
H33,1.593,0.309,0.588

576.0 kJ/mol higher:
atom,x (Å),y (Å),z (Å)
C1,1.567,2.165,3.100
C2,2.105,2.334,2.196
C3,2.745,2.462,0.889
C4,1.943,2.191,-0.398
C5,0.507,2.959,-0.376
C6,-0.573,1.914,-0.215
C7,0.058,0.683,-1.051
C8,-0.499,-0.643,-0.745
C9,-1.043,-1.399,-1.816
C10,-1.720,-2.594,-1.561
C11,-1.812,-3.137,-0.250
C12,-2.599,-4.490,-0.097
C13,-1.407,-2.322,0.753
C14,-0.717,-1.199,0.604
C15,1.526,0.716,-0.479
H16,0.953,2.122,4.086
H17,3.573,1.983,0.967
H18,2.978,3.670,0.933
H19,2.542,2.445,-1.160
H20,0.403,3.607,0.341
H21,0.389,3.484,-1.537
H22,-1.492,2.158,-0.680
H23,-0.711,1.719,0.781
H24,0.162,0.813,-2.202
H25,-0.934,-1.139,-2.791
H26,-1.985,-3.198,-2.457
H27,-2.540,-4.965,-0.863
H28,-3.455,-4.283,0.461
H29,-1.962,-5.103,0.729
H30,-1.405,-2.784,1.834
H31,-0.387,-0.589,1.405
H32,2.154,0.147,-1.054
H33,1.629,0.346,0.550